# Enthalpies of homolysis of O=CCC(=O)C1CCC1 (calculated, isolated molecules, 298.15 K, from a machine-learned potential, ±2 kJ/mol)

| bond | radicals formed | enthalpy of homolysis (kJ/mol) |
| --- | --- | --- |
| C-C | [CH2]C=O + O=[C]C1CCC1 | 315.3 |
| C-C | [CH]=O + [CH2]C(=O)C1CCC1 | 320.1 |
| C-C | O=[C]CC=O + [CH]1CCC1 | 359.0 |
| C-H | O=[C]CC(=O)C1CCC1 + [H] | 373.9 |
| C-H | O=CCC(=O)[C]1CCC1 + [H] | 375.5 |
| C-H | O=C[CH]C(=O)C1CCC1 + [H] | 376.9 |
| C-H | O=CCC(=O)C1[CH]CC1 + [H] | 417.2 |
| C-H | O=CCC(=O)C1C[CH]C1 + [H] | 420.2 |